Computed conformers (gas phase, atoms numbered as in the SMILES, hydrogens last, ±0.004 eV):

**Cc1ccc([C@H]2C(=O)OC[C@@H]2P(C)C)cc1**

conformer,shape,energy above the lowest (eV)
1,C4-C5-C6-C7 -54°; C10-C11-P12-C13 162°,0.000
2,C4-C5-C6-C7 -59°; C10-C11-P12-C13 170°,0.057
3,C4-C5-C6-C7 157°; C10-C11-P12-C13 -72°,0.076
4,C4-C5-C6-C7 -20°; C10-C11-P12-C13 57°,0.085
5,C4-C5-C6-C7 -43°; C10-C11-P12-C13 48°,0.101

**C=C(C)C/N=C\C1CCC1**

conformer,shape,energy above the lowest (eV)
1,C1-C2-C4-N5 -6°; C2-C4-N5-C6 95°; N5-C6-C7-C8 91°,0.000
2,C1-C2-C4-N5 125°; C2-C4-N5-C6 -102°; N5-C6-C7-C8 171°,0.003
3,C1-C2-C4-N5 -123°; C2-C4-N5-C6 179°; N5-C6-C7-C8 -177°,0.019